Isomers of C14H11NOS (calculated, gas phase, 298.15 K, machine-learned potential, ±0.012 eV):

isomer,relative enthalpy (eV)
N#Cc1ccc(CO/C=C/c2cccs2)cc1,0.020
N#Cc1ccc(CO/C=C\c2cccs2)cc1,0.000